Bond dissociation enthalpy by substituent, calculated (gas phase, 298.15 K, from a machine-learned potential, ±0.5 kcal/mol)

| substituent | molecule | product | bond dissociation enthalpy (kcal/mol) |
| --- | --- | --- | --- |
| acetyl | CC(=O)C(C)(N)C#N | CC(=O)C(C)([NH])C#N + [H] | 102.1 |
| 2-hydroxyethyl | CC(N)(C#N)CCO | CC([NH])(C#N)CCO + [H] | 103.2 |
| ethyl | CCC(C)(N)C#N | CCC(C)([NH])C#N + [H] | 102.8 |
| cyclopropyl | CC(N)(C#N)C1CC1 | CC([NH])(C#N)C1CC1 + [H] | 103.4 |
| formyl | CC(N)(C#N)C=O | CC([NH])(C#N)C=O + [H] | 103.1 |
| dihydroxyboryl | CC(N)(C#N)B(O)O | CC([NH])(C#N)B(O)O + [H] | 100.2 |
| methoxycarbonyl | COC(=O)C(C)(N)C#N | COC(=O)C(C)([NH])C#N + [H] | 103.0 |
| methylsulfonyl | CC(N)(C#N)S(C)(=O)=O | CC([NH])(C#N)S(C)(=O)=O + [H] | 105.7 |
| nitro | CC(N)(C#N)[N+](=O)[O-] | CC([NH])(C#N)[N+](=O)[O-] + [H] | 105.8 |
| 2-furyl | CC(N)(C#N)c1ccco1 | CC([NH])(C#N)c1ccco1 + [H] | 103.0 |
| cyclobutyl | CC(N)(C#N)C1CCC1 | CC([NH])(C#N)C1CCC1 + [H] | 102.9 |
| trifluoromethoxy | CC(N)(C#N)OC(F)(F)F | CC([NH])(C#N)OC(F)(F)F + [H] | 106.1 |
| chloromethyl | CC(N)(C#N)CCl | CC([NH])(C#N)CCl + [H] | 104.1 |
| fluoro | CC(N)(F)C#N | CC([NH])(F)C#N + [H] | 107.0 |
| 2-thienyl | CC(N)(C#N)c1cccs1 | CC([NH])(C#N)c1cccs1 + [H] | 103.6 |
| vinyl | C=CC(C)(N)C#N | C=CC(C)([NH])C#N + [H] | 102.4 |
| amino | CC(N)(N)C#N | CC([NH])(N)C#N + [H] | 102.7 |
| 2-oxopropyl | CC(=O)CC(C)(N)C#N | CC(=O)CC(C)([NH])C#N + [H] | 103.9 |
| bromo | CC(N)(Br)C#N | CC([NH])(Br)C#N + [H] | 104.1 |
| fluoromethyl | CC(N)(C#N)CF | CC([NH])(C#N)CF + [H] | 104.2 |
| 4-nitrophenyl | CC(N)(C#N)c1ccc([N+](=O)[O-])cc1 | CC([NH])(C#N)c1ccc([N+](=O)[O-])cc1 + [H] | 103.8 |
| allyl | C=CCC(C)(N)C#N | C=CCC(C)([NH])C#N + [H] | 104.1 |
| benzyl | CC(N)(C#N)Cc1ccccc1 | CC([NH])(C#N)Cc1ccccc1 + [H] | 103.6 |
| difluoromethyl | CC(N)(C#N)C(F)F | CC([NH])(C#N)C(F)F + [H] | 104.9 |
| 4-(trifluoromethyl)phenyl | CC(N)(C#N)c1ccc(C(F)(F)F)cc1 | CC([NH])(C#N)c1ccc(C(F)(F)F)cc1 + [H] | 103.8 |
| cyano | CC(N)(C#N)C#N | CC([NH])(C#N)C#N + [H] | 104.9 |
| trimethylsilyl | CC(N)(C#N)[Si](C)(C)C | CC([NH])(C#N)[Si](C)(C)C + [H] | 97.3 |
| ethynyl | C#CC(C)(N)C#N | C#CC(C)([NH])C#N + [H] | 103.8 |
| acetoxy | CC(=O)OC(C)(N)C#N | CC(=O)OC(C)([NH])C#N + [H] | 106.2 |
| hydroxy | CC(N)(O)C#N | CC([NH])(O)C#N + [H] | 103.5 |
| 4-pyridyl | CC(N)(C#N)c1ccncc1 | CC([NH])(C#N)c1ccncc1 + [H] | 103.8 |
| chloro | CC(N)(Cl)C#N | CC([NH])(Cl)C#N + [H] | 105.7 |
| trifluoromethyl | CC(N)(C#N)C(F)(F)F | CC([NH])(C#N)C(F)(F)F + [H] | 104.7 |
| carbamoyl | CC(N)(C#N)C(N)=O | CC([NH])(C#N)C(N)=O + [H] | 101.9 |
| isopropyl | CC(C)C(C)(N)C#N | CC(C)C(C)([NH])C#N + [H] | 102.4 |
| 4-chlorophenyl | CC(N)(C#N)c1ccc(Cl)cc1 | CC([NH])(C#N)c1ccc(Cl)cc1 + [H] | 103.6 |
| methyl | CC(C)(N)C#N | CC(C)([NH])C#N + [H] | 103.3 |
| propynyl | CC#CC(C)(N)C#N | CC#CC(C)([NH])C#N + [H] | 103.4 |
| 4-fluorophenyl | CC(N)(C#N)c1ccc(F)cc1 | CC([NH])(C#N)c1ccc(F)cc1 + [H] | 103.5 |
| 4-cyanophenyl | CC(N)(C#N)c1ccc(C#N)cc1 | CC([NH])(C#N)c1ccc(C#N)cc1 + [H] | 103.8 |

| substituent | molecule | product | bond dissociation enthalpy (kcal/mol) |
| --- | --- | --- | --- |
| aminomethyl | CC(C)(CN)CS(C)(=O)=O | [CH3] + C[C](CN)CS(C)(=O)=O | 84.6 |
| methylsulfonyl | CC(C)(CS(C)(=O)=O)S(C)(=O)=O | [CH3] + C[C](CS(C)(=O)=O)S(C)(=O)=O | 83.2 |
| H | CC(C)CS(C)(=O)=O | [CH3] + C[CH]CS(C)(=O)=O | 86.1 |
| tert-butyl | CC(C)(C)C(C)(C)CS(C)(=O)=O | C[C](CS(C)(=O)=O)C(C)(C)C + [CH3] | 80.0 |
| fluoro | CC(C)(F)CS(C)(=O)=O | [CH3] + C[C](F)CS(C)(=O)=O | 88.2 |
| benzyl | CC(C)(Cc1ccccc1)CS(C)(=O)=O | [CH3] + C[C](Cc1ccccc1)CS(C)(=O)=O | 84.4 |
| ethyl | CCC(C)(C)CS(C)(=O)=O | CC[C](C)CS(C)(=O)=O + [CH3] | 83.4 |
| acetoxy | CC(=O)OC(C)(C)CS(C)(=O)=O | C[C](CS(C)(=O)=O)OC(C)=O + [CH3] | 86.0 |
| acetyl | CC(=O)C(C)(C)CS(C)(=O)=O | C[C](CS(C)(=O)=O)C(C)=O + [CH3] | 76.2 |
| cyano | CC(C)(C#N)CS(C)(=O)=O | [CH3] + C[C](C#N)CS(C)(=O)=O | 77.2 |
| nitro | CC(C)(CS(C)(=O)=O)[N+](=O)[O-] | [CH3] + C[C](CS(C)(=O)=O)[N+](=O)[O-] | 81.4 |
| trifluoromethyl | CC(C)(CS(C)(=O)=O)C(F)(F)F | [CH3] + C[C](CS(C)(=O)=O)C(F)(F)F | 85.3 |
| carboxy | CC(C)(CS(C)(=O)=O)C(=O)O | [CH3] + C[C](CS(C)(=O)=O)C(=O)O | 77.5 |
| hydroxy | CC(C)(O)CS(C)(=O)=O | [CH3] + C[C](O)CS(C)(=O)=O | 82.9 |
| mercapto | CC(C)(S)CS(C)(=O)=O | [CH3] + C[C](S)CS(C)(=O)=O | 79.8 |
| formyl | CC(C)(C=O)CS(C)(=O)=O | [CH3] + C[C](C=O)CS(C)(=O)=O | 73.9 |
| methylthio | CSC(C)(C)CS(C)(=O)=O | CS[C](C)CS(C)(=O)=O + [CH3] | 78.4 |
| bromo | CC(C)(Br)CS(C)(=O)=O | [CH3] + C[C](Br)CS(C)(=O)=O | 84.7 |
| amino | CC(C)(N)CS(C)(=O)=O | [CH3] + C[C](N)CS(C)(=O)=O | 79.1 |
| methoxy | COC(C)(C)CS(C)(=O)=O | CO[C](C)CS(C)(=O)=O + [CH3] | 82.0 |
| phenyl | CC(C)(CS(C)(=O)=O)c1ccccc1 | [CH3] + C[C](CS(C)(=O)=O)c1ccccc1 | 73.6 |
| isopropyl | CC(C)C(C)(C)CS(C)(=O)=O | C[C](CS(C)(=O)=O)C(C)C + [CH3] | 81.5 |
| cyclopropyl | CC(C)(CS(C)(=O)=O)C1CC1 | [CH3] + C[C](CS(C)(=O)=O)C1CC1 | 80.5 |
| hydroxymethyl | CC(C)(CO)CS(C)(=O)=O | [CH3] + C[C](CO)CS(C)(=O)=O | 85.0 |
| chloro | CC(C)(Cl)CS(C)(=O)=O | [CH3] + C[C](Cl)CS(C)(=O)=O | 83.9 |
| vinyl | C=CC(C)(C)CS(C)(=O)=O | C=C[C](C)CS(C)(=O)=O + [CH3] | 70.0 |
| methoxycarbonyl | COC(=O)C(C)(C)CS(C)(=O)=O | COC(=O)[C](C)CS(C)(=O)=O + [CH3] | 80.5 |
| dimethylamino | CN(C)C(C)(C)CS(C)(=O)=O | C[C](CS(C)(=O)=O)N(C)C + [CH3] | 76.6 |
| carbamoyl | CC(C)(CS(C)(=O)=O)C(N)=O | [CH3] + C[C](CS(C)(=O)=O)C(N)=O | 79.2 |
| acetamido | CC(=O)NC(C)(C)CS(C)(=O)=O | C[C](CS(C)(=O)=O)NC(C)=O + [CH3] | 81.7 |
| methyl | CC(C)(C)CS(C)(=O)=O | [CH3] + C[C](C)CS(C)(=O)=O | 83.6 |
| ethynyl | C#CC(C)(C)CS(C)(=O)=O | C#C[C](C)CS(C)(=O)=O + [CH3] | 73.0 |

| substituent | molecule | product | bond dissociation enthalpy (kcal/mol) |
| --- | --- | --- | --- |
| isopropenyl | C=C(C)c1ccc(C#N)cc1 | C=C(C)c1c[c]c(C#N)cc1 + [H] | 114.3 |
| carboxy | N#Cc1ccc(C(=O)O)cc1 | N#Cc1[c]cc(C(=O)O)cc1 + [H] | 114.9 |
| benzyl | N#Cc1ccc(Cc2ccccc2)cc1 | N#Cc1[c]cc(Cc2ccccc2)cc1 + [H] | 114.3 |
| acetamido | CC(=O)Nc1ccc(C#N)cc1 | CC(=O)Nc1c[c]c(C#N)cc1 + [H] | 114.4 |
| propynyl | CC#Cc1ccc(C#N)cc1 | CC#Cc1c[c]c(C#N)cc1 + [H] | 114.5 |
| mercapto | N#Cc1ccc(S)cc1 | N#Cc1[c]cc(S)cc1 + [H] | 114.5 |
| chloro | N#Cc1ccc(Cl)cc1 | N#Cc1[c]cc(Cl)cc1 + [H] | 114.8 |
| ethyl | CCc1ccc(C#N)cc1 | CCc1c[c]c(C#N)cc1 + [H] | 114.3 |
| formyl | N#Cc1ccc(C=O)cc1 | N#Cc1[c]cc(C=O)cc1 + [H] | 114.7 |
| nitro | N#Cc1ccc([N+](=O)[O-])cc1 | N#Cc1[c]cc([N+](=O)[O-])cc1 + [H] | 115.4 |
| methylsulfinyl | CS(=O)c1ccc(C#N)cc1 | CS(=O)c1c[c]c(C#N)cc1 + [H] | 114.5 |
| fluoromethyl | N#Cc1ccc(CF)cc1 | N#Cc1[c]cc(CF)cc1 + [H] | 114.6 |
| H | benzonitrile, N#Cc1ccccc1 | N#Cc1[c]cccc1 + [H] | 114.5 |
| 2-hydroxyethyl | N#Cc1ccc(CCO)cc1 | N#Cc1[c]cc(CCO)cc1 + [H] | 114.4 |
| cyanomethyl | N#CCc1ccc(C#N)cc1 | N#CCc1c[c]c(C#N)cc1 + [H] | 114.9 |
| carbamoyl | N#Cc1ccc(C(N)=O)cc1 | N#Cc1[c]cc(C(N)=O)cc1 + [H] | 114.7 |